A distorted molecule: calculated positions (Å), relaxed positions (Å), forces (eV/Å, ±0.009) and work on the way back, half of force times distance (eV); atoms in the order of the SMILES, hydrogens last

## COC(=O)/C=C(/CF)C1CC1

atom x y z x0 y0 z0 Fx Fy Fz work
C1 -1.543 -3.747 0.874 -1.536 -3.689 0.870 -0.668 2.203 0.587 0.060
O2 -1.760 -2.265 0.845 -1.744 -2.275 0.876 -0.316 -1.539 0.919 0.019
C3 -0.728 -1.563 0.355 -0.741 -1.563 0.326 -3.607 1.550 0.499 0.016
O4 0.184 -2.090 -0.143 0.250 -2.084 -0.132 3.673 -1.353 -1.439 0.109
C5 -1.081 -0.126 0.402 -1.062 -0.127 0.387 2.144 2.257 -1.190 0.028
C6 -0.254 0.895 -0.151 -0.269 0.862 -0.053 -3.450 -2.392 3.708 0.247
C7 -0.781 2.317 0.143 -0.743 2.282 0.070 1.905 1.046 -4.369 0.177
F8 -1.904 2.474 0.837 -1.886 2.384 0.836 -0.938 -0.670 1.042 0.021
C9 1.057 0.641 -0.733 1.058 0.673 -0.674 -0.927 3.857 2.165 0.125
C10 2.249 1.329 -0.050 2.266 1.370 -0.078 0.637 0.625 -0.125 0.020
C11 1.703 1.797 -1.371 1.750 1.793 -1.416 2.436 -1.134 -1.841 0.101
H12 -2.412 -4.096 1.430 -2.399 -4.112 1.369 0.154 -0.160 -0.326 0.012
H13 -1.483 -4.069 -0.138 -1.464 -4.057 -0.151 -0.071 -0.524 -0.606 0.000
H14 -0.633 -3.957 1.403 -0.621 -3.940 1.401 0.364 -0.108 0.151 0.001
H15 -2.002 0.151 0.910 -2.011 0.118 0.835 0.260 -0.126 -0.211 0.009
H16 -0.984 2.755 -0.915 -0.970 2.683 -0.918 0.128 -0.598 1.391 0.020
H17 -0.017 3.018 0.504 0.021 2.910 0.532 0.017 -0.540 0.432 0.036
H18 1.288 -0.282 -1.032 1.244 -0.324 -1.031 0.376 -3.260 -1.325 0.060
H19 2.122 2.016 0.792 2.101 2.031 0.759 -0.255 -0.518 -0.233 0.003
H20 3.233 0.827 -0.061 3.178 0.795 -0.031 -0.918 0.152 -0.003 0.023
H21 1.278 2.755 -1.506 1.265 2.755 -1.484 -0.645 0.587 0.196 0.006
H22 2.298 1.464 -2.245 2.313 1.514 -2.292 -0.301 0.647 0.580 0.000

Sum of the work: 1.095 eV. Energy above the relaxed shape: 1.103 eV